**Proton affinities, computed (gas phase, 298.15 K, ±1.9 kJ/mol)**

CN(CBr)[N+](=O)[O-]

ion formed: atom | proton affinity (kJ/mol)
C[NH+](CBr)[N+](=O)[O-]: N | 777.2

CN(CC(=O)O)[N+](=O)[O-]

C[NH+](CC(=O)O)[N+](=O)[O-]: N | 809.9